# Computed conformers (gas phase, atoms numbered as in the SMILES, hydrogens last, machine-learned potential, ±0.004 eV)

## CN(C)c1cc(C(F)(F)F)cnc1C(C)(C)[C@@H](O)C[C@@](C)(O)CO

conformer: shape | relative energy (eV)
1: C1-N2-C4-C5 -97°; C5-C6-C7-F8 163°; N12-C13-C14-C15 -52°; C13-C14-C17-O18 59°; C14-C17-O18-H40 174°; hydrogen bond O18-H···O22 1.92 Å; hydrogen bond O22-H···O24 2.21 Å | 0.000
2: C1-N2-C4-C5 56°; C5-C6-C7-F8 155°; N12-C13-C14-C15 116°; C13-C14-C17-O18 -84°; C14-C17-O18-H40 44°; hydrogen bond O24-H···O18 1.87 Å | 0.005
3: C1-N2-C4-C5 38°; C5-C6-C7-F8 -126°; N12-C13-C14-C15 61°; C13-C14-C17-O18 62°; C14-C17-O18-H40 -75°; hydrogen bond O22-H···O18 1.94 Å; hydrogen bond O24-H···O22 2.21 Å | 0.061
4: C1-N2-C4-C5 58°; C5-C6-C7-F8 -28°; N12-C13-C14-C15 2°; C13-C14-C17-O18 -85°; C14-C17-O18-H40 42°; hydrogen bond O22-H···O24 2.19 Å | 0.091
5: C1-N2-C4-C5 81°; C5-C6-C7-F8 89°; N12-C13-C14-C15 -42°; C13-C14-C17-O18 -77°; C14-C17-O18-H40 46°; hydrogen bond O18-H···N12 2.21 Å; hydrogen bond O22-H···O24 2.18 Å | 0.177

## CN(C)c1cc(C(F)(F)F)cnc1C(C)(C)[C@@H](O)C[C@](C)(O)CO

1: C1-N2-C4-C5 -70°; C5-C6-C7-F8 174°; N12-C13-C14-C15 1°; C13-C14-C17-O18 -83°; C14-C17-O18-H40 40°; hydrogen bond O22-H···O18 2.09 Å | 0.000
2: C1-N2-C4-C5 67°; C5-C6-C7-F8 51°; N12-C13-C14-C15 120°; C13-C14-C17-O18 47°; C14-C17-O18-H40 47°; hydrogen bond O22-H···O18 1.97 Å | 0.062
3: C1-N2-C4-C5 55°; C5-C6-C7-F8 -45°; N12-C13-C14-C15 3°; C13-C14-C17-O18 -84°; C14-C17-O18-H40 38°; hydrogen bond O22-H···O24 2.22 Å | 0.077
4: C1-N2-C4-C5 25°; C5-C6-C7-F8 159°; N12-C13-C14-C15 72°; C13-C14-C17-O18 174°; C14-C17-O18-H40 179°; hydrogen bond O18-H···O22 1.98 Å; hydrogen bond O22-H···O24 2.15 Å | 0.084
5: C1-N2-C4-C5 64°; C5-C6-C7-F8 -86°; N12-C13-C14-C15 -130°; C13-C14-C17-O18 69°; C14-C17-O18-H40 -65°; hydrogen bond O18-H···N12 1.95 Å; hydrogen bond O22-H···O24 2.05 Å; hydrogen bond O24-H···O18 1.81 Å | 0.132

## CC(=O)[C@@H]1C[C@@H](CO)CO1

1: C1-C2-C4-C5 149°; C5-C6-C7-O8 50°; C6-C7-O8-H20 41°; hydrogen bond O8-H···O10 2.09 Å | 0.000
2: C1-C2-C4-C5 -80°; C5-C6-C7-O8 50°; C6-C7-O8-H20 43°; hydrogen bond O8-H···O10 2.09 Å | 0.032
3: C1-C2-C4-C5 139°; C5-C6-C7-O8 176°; C6-C7-O8-H20 178° | 0.035
4: C1-C2-C4-C5 162°; C5-C6-C7-O8 175°; C6-C7-O8-H20 69° | 0.057
5: C1-C2-C4-C5 135°; C5-C6-C7-O8 57°; C6-C7-O8-H20 -179° | 0.058